**Bond strengths, computed (isolated molecules, 298.15 K, from a machine-learned potential, ±2 kJ/mol)**

CCCC(O)C[N+](=O)[O-]

| bond | radicals formed | bond dissociation enthalpy (kJ/mol) |
| --- | --- | --- |
| O-H | CCCC([O])C[N+](=O)[O-] + [H] | 453.2 |
| C-H | [CH2]CCC(O)C[N+](=O)[O-] + [H] | 424.9 |
| C-H | CC[CH]C(O)C[N+](=O)[O-] + [H] | 421.3 |
| C-H | C[CH]CC(O)C[N+](=O)[O-] + [H] | 412.8 |
| C-H | CCCC(O)[CH][N+](=O)[O-] + [H] | 412.6 |
| C-O | CCC[CH]C[N+](=O)[O-] + [OH] | 404.2 |
| C-H | CCC[C](O)C[N+](=O)[O-] + [H] | 392.6 |
| C-C | [CH2]C + [CH2]C(O)C[N+](=O)[O-] | 376.9 |
| C-C | [CH3] + [CH2]CC(O)C[N+](=O)[O-] | 376.7 |
| C-C | CCC[CH]O + [CH2][N+](=O)[O-] | 372.5 |
| C-C | [CH2]CC + O=[N+]([O-])C[CH]O | 359.9 |
| C-N | [CH2]C(O)CCC + O=[N+][O-] | 265.8 |

CC(C(=O)NCCl)C(C)(C)C

| bond | radicals formed | bond dissociation enthalpy (kJ/mol) |
| --- | --- | --- |
| N-H | CC(C(=O)[N]CCl)C(C)(C)C + [H] | 460.8 |
| C-H | [CH2]C(C)(C)C(C)C(=O)NCCl + [H] | 427.2 |
| C-H | [CH2]C(C(=O)NCCl)C(C)(C)C + [H] | 423.3 |
| C-H | C[C](C(=O)NCCl)C(C)(C)C + [H] | 405.0 |
| C-N | CC([C]=O)C(C)(C)C + [NH]CCl | 402.2 |
| C-N | CC(C([NH])=O)C(C)(C)C + [CH2]Cl | 399.9 |
| C-H | CC(C(=O)N[CH]Cl)C(C)(C)C + [H] | 398.3 |
| C-C | C[CH]C(C)(C)C + O=[C]NCCl | 367.9 |
| C-C | C[C](C)C(C)C(=O)NCCl + [CH3] | 365.4 |
| C-C | [CH3] + CC(C)(C)[CH]C(=O)NCCl | 348.2 |
| C-Cl | [CH2]NC(=O)C(C)C(C)(C)C + [Cl] | 329.2 |
| C-C | C[CH]C(=O)NCCl + C[C](C)C | 328.3 |

CC(C)(C)CNc1cccc(C(C)(C)C)c1

| bond | radicals formed | bond dissociation enthalpy (kJ/mol) |
| --- | --- | --- |
| C-H | CC(C)(C)CNc1[c]ccc(C(C)(C)C)c1 + [H] | 471.9 |
| C-H | CC(C)(C)CNc1cc[c]c(C(C)(C)C)c1 + [H] | 470.3 |
| C-H | CC(C)(C)CNc1c[c]cc(C(C)(C)C)c1 + [H] | 468.6 |
| C-H | CC(C)(C)CNc1[c]c(C(C)(C)C)ccc1 + [H] | 462.7 |
| C-H | [CH2]C(C)(C)c1cccc(NCC(C)(C)C)c1 + [H] | 428.3 |
| C-H | [CH2]C(C)(C)CNc1cccc(C(C)(C)C)c1 + [H] | 428.2 |
| C-N | CC(C)(C)C[NH] + CC(C)(C)c1c[c]ccc1 | 415.1 |
| C-C | CC(C)(C)CNc1c[c]ccc1 + C[C](C)C | 410.0 |
| C-H | CC(C)(C)[CH]Nc1cccc(C(C)(C)C)c1 + [H] | 381.9 |
| N-H | CC(C)(C)C[N]c1cccc(C(C)(C)C)c1 + [H] | 362.2 |
| C-C | [CH3] + C[C](C)CNc1cccc(C(C)(C)C)c1 | 362.1 |
| C-C | C[C](C)C + [CH2]Nc1cccc(C(C)(C)C)c1 | 326.2 |
| C-C | C[C](C)c1cccc(NCC(C)(C)C)c1 + [CH3] | 320.5 |
| C-N | [CH2]C(C)(C)C + CC(C)(C)c1cccc([NH])c1 | 306.0 |